Calculated reaction energies (isolated molecules, 298.15 K, ±0.017 to 0.05 eV):

reaction	type	ΔH (eV)	Gibbs energy of reaction (eV)
NC(=O)c1ccnc(C2CC2)n1 + hydrogen ([H][H]) ⇌ CC(C)c1nccc(C(N)=O)n1	opening of the three-membered ring with hydrogen	-1.530	-1.189
NC(=O)c1ccnc(C2CC2)n1 + chlorine (ClCl) ⇌ NC(=O)c1ccnc(C2CC2Cl)n1 + hydrogen chloride (Cl)	chlorination of a saturated carbon	-1.176	-1.153
NC(=O)c1ccnc(C2CC2)n1 + chlorine (ClCl) ⇌ NC(=O)c1ccnc(C2(Cl)CC2)n1 + hydrogen chloride (Cl)	chlorination of a saturated carbon	-1.143	-1.099
NC(=O)c1ccnc(C2CC2)n1 + chlorine (ClCl) ⇌ NC(=O)c1nc(C2CC2)ncc1Cl + hydrogen chloride (Cl)	chlorination of the aromatic ring	-0.954	-0.929
NC(=O)c1ccnc(C2CC2)n1 + chlorine (ClCl) ⇌ NC(=O)c1cc(Cl)nc(C2CC2)n1 + hydrogen chloride (Cl)	chlorination of the aromatic ring	-1.313	-1.292
NC(=O)c1ccnc(C2CC2)n1 + hydrogen ([H][H]) ⇌ CCCc1nccc(C(N)=O)n1	opening of the three-membered ring with hydrogen	-1.472	-1.147
NC(=O)c1ccnc(C2CC2)n1 + nitric acid (O[N+](=O)[O-]) ⇌ NC(=O)c1nc(C2CC2)ncc1[N+](=O)[O-] + water (O)	nitration of the aromatic ring with nitric acid	-0.816	-0.757
COC1C=C1 + water (O) ⇌ COC1CC1O	addition of water to the C=C bond	-1.267	-0.763
COC1C=C1 + hydrogen ([H][H]) ⇌ methoxycyclopropane (COC1CC1)	hydrogenation of the C=C bond	-2.171	-1.765
COC1C=C1 + bromine (BrBr) ⇌ COC1C(Br)C1Br	addition of bromine to the C=C bond	-1.885	-1.382
COC1C=C1 + hydrogen chloride (Cl) ⇌ COC1CC1Cl	addition of hydrogen chloride to the C=C bond	-1.480	-0.998
COC1C=C1 + hydrogen bromide (Br) ⇌ COC1CC1Br	addition of hydrogen bromide to the C=C bond	-1.559	-1.077
COC1C=C1 + chlorine (ClCl) ⇌ COC1(Cl)C=C1 + hydrogen chloride (Cl)	chlorination of a saturated carbon	-1.426	-1.392
COC1C=C1 + chlorine (ClCl) ⇌ ClCOC1C=C1 + hydrogen chloride (Cl)	chlorination of a saturated carbon	-1.429	-1.402
O=c1cc(-c2ccccc2)oc2ccccc12 + nitric acid (O[N+](=O)[O-]) ⇌ O=c1cc(-c2cccc([N+](=O)[O-])c2)oc2ccccc12 + water (O)	nitration of the aromatic ring with nitric acid	-1.280	-1.210
O=c1cc(-c2ccccc2)oc2ccccc12 + nitric acid (O[N+](=O)[O-]) ⇌ O=c1c([N+](=O)[O-])c(-c2ccccc2)oc2ccccc12 + water (O)	nitration of the aromatic ring with nitric acid	-0.896	-0.844
O=c1cc(-c2ccccc2)oc2ccccc12 + chlorine (ClCl) ⇌ O=c1cc(-c2ccccc2Cl)oc2ccccc12 + hydrogen chloride (Cl)	chlorination of the aromatic ring	-1.145	-1.113
O=c1cc(-c2ccccc2)oc2ccccc12 + chlorine (ClCl) ⇌ O=c1cc(-c2ccccc2)oc2ccc(Cl)cc12 + hydrogen chloride (Cl)	chlorination of the aromatic ring	-1.231	-1.201